## Computed heats of reaction (gas phase, 298.15 K, from a machine-learned potential, ±3 kJ/mol)

| reaction | ΔH (kJ/mol) |
| --- | --- |
| CN(C)CC(=NO)P(C)C + ClCl (chlorine) ⇌ CN(C)CC(=NO)P(C)CCl + Cl (hydrogen chloride) | -115 |
| CN(C)CC(=NO)P(C)C + [H][H] (hydrogen) ⇌ CN(C)CC(NO)P(C)C | -48 |
| CCC1CCCC1C1CC1 + C (methane) ⇌ CC (ethane) + CC1CCCC1C1CC1 | 10 |
| CCC1CCCC1C1CC1 + [H][H] (hydrogen) ⇌ CCC1CCCC1C(C)C | -154 |
| CC(=O)c1[nH]cc2ccccc12 + O[N+](=O)[O-] (nitric acid) ⇌ CC(=O)c1[nH]cc2ccc([N+](=O)[O-])cc12 + O (water) | -130 |
| CC(=O)c1[nH]cc2ccccc12 + ClCl (chlorine) ⇌ CC(=O)c1[nH]cc2c(Cl)cccc12 + Cl (hydrogen chloride) | -126 |